## Computed tautomeric equilibria (gas phase, 298.15 K, machine-learned potential, ±3 kJ/mol)

| tautomer A | tautomer B | ΔH (A to B) (kJ/mol) | ΔG (A to B) (kJ/mol) |
| --- | --- | --- | --- |
| CC(O)=CNCN | CC(=O)CNCN | -28 | -30 |
| C=C(O)CNCN | CC(=O)CNCN | -47 | -48 |
| CC(=O)C=CCC(O)Oc1ccccc1 | CC(=O)CC=CC(O)Oc1ccccc1 | 11 | 14 |
| CC(O)=CC=CC(O)Oc1ccccc1 | CC(=O)CC=CC(O)Oc1ccccc1 | -29 | -26 |
| C=C(O)CC=CC(O)Oc1ccccc1 | CC(=O)CC=CC(O)Oc1ccccc1 | -55 | -52 |
| C=C(O)C=CCC(O)Oc1ccccc1 | CC(=O)CC=CC(O)Oc1ccccc1 | -34 | -33 |
| C=C(O)C1C=C(O)N(S(C)(=O)=O)CC1 | CC(=O)C1CCN(S(C)(=O)=O)C(=O)C1 | -111 | -117 |
| CC(O)=C1C=C(O)N(S(C)(=O)=O)CC1 | CC(=O)C1CCN(S(C)(=O)=O)C(=O)C1 | -83 | -85 |
| CC(O)=C1CCN(S(C)(=O)=O)C(=O)C1 | CC(=O)C1CCN(S(C)(=O)=O)C(=O)C1 | -43 | -43 |
| C=C(O)C1CCN(S(C)(=O)=O)C(=O)C1 | CC(=O)C1CCN(S(C)(=O)=O)C(=O)C1 | -44 | -46 |
| NC(O)=CNC(=O)OC=C(O)O | NC(=O)CNC(=O)OCC(=O)O | -195 | -197 |
| NC(=O)CN=C(O)OCC(=O)O | NC(=O)CNC(=O)OCC(=O)O | -74 | -75 |
| NC(O)=CN=C(O)OCC(=O)O | NC(=O)CNC(=O)OCC(=O)O | -165 | -166 |
| N=C(O)CN=C(O)OCC(=O)O | NC(=O)CNC(=O)OCC(=O)O | -127 | -127 |